Reaction enthalpies from bond strengths (computed, gas phase, 298.15 K, bond dissociation enthalpies in kJ/mol, machine-learned potential, ±3 kJ/mol)

C#CCC(c1ccccc1)c1ccc(C)cc1 + S -> Cc1ccc(S)cc1 + C#CCCc1ccccc1
Broken: C-C in C#CCC(c1ccccc1)c1ccc(C)cc1 378.7, S-H in S 380.5
Formed: C-S in Cc1ccc(S)cc1 367.3, C-H in C#CCCc1ccccc1 372.3
ΔH = 759.2 - 739.6 = 19.6 kJ/mol

C=C(C)C(F)c1ccccc1 + F -> FF + C=C(C)Cc1ccccc1
Broken: F-C in C=C(C)C(F)c1ccccc1 403.7, F-H in F 570.3
Formed: F-F in FF 160.4, C-H in C=C(C)Cc1ccccc1 349.6
ΔH = 974.0 - 510.0 = 464.0 kJ/mol